# Calculated enthalpies of isomers of C8H8F6O2 (gas phase, 298.15 K, ±0.03 eV)

isomer: relative enthalpy (eV)
- C=C[C@H](OC/C=C\OC(F)(F)F)C(F)(F)F: 0.895
- CCC(=O)[C@]1(C(F)(F)F)C[C@@H]1OC(F)(F)F: 0.000